**Deprotonation enthalpies, computed (gas phase, 298.15 K, machine-learned potential, ±0.4 kcal/mol)**

**OCC(O)CC1CO1**

ion formed: atom, deprotonation enthalpy (kcal/mol)
- [O-]C(CO)CC1CO1: O, 359.9
- [O-]CC(O)CC1CO1: O, 360.9

**OCC(O)CCl**

- [O-]C(CO)CCl: O, 354.3
- [O-]CC(O)CCl: O, 357.7